Geometry, computed (isolated molecules, Å, at the energy minimum)

43
C14H26BrFO
Br -2.553 -0.798 -0.569
H 1.234 -1.594 -1.118
H 1.175 -3.895 0.633
C -1.041 -1.219 0.644
H -1.124 -3.210 -0.061
C 1.346 2.247 -1.726
H -2.313 -3.415 2.047
C 1.057 1.681 -0.343
H 1.424 -2.322 1.373
C -0.337 -2.467 0.093
H 0.726 -0.237 1.295
C 2.356 3.379 -1.564
H 1.222 0.339 -2.747
C 0.362 -2.235 -1.243
C -1.029 0.973 1.711
H 1.957 4.174 -0.933
C 0.662 -3.052 1.094
H 0.253 3.202 -3.328
C 0.056 2.785 -2.340
C -2.670 -2.416 2.296
F -1.842 0.194 3.846
H -2.960 -2.414 3.346
C -1.985 0.048 2.466
H -1.574 1.690 1.098
C -0.204 0.060 0.787
H 3.284 3.019 -1.115
H 2.598 3.810 -2.535
C -1.599 -1.370 2.064
H 1.984 1.299 0.108
C 1.930 1.156 -2.620
H 0.669 2.476 0.306
H -0.731 -1.607 2.689
H -0.297 -1.763 -1.968
H -3.551 -2.208 1.692
H 2.848 0.751 -2.190
H 2.168 1.562 -3.604
H -0.414 1.520 2.423
H 0.184 -3.413 2.002
H -0.370 3.575 -1.719
H 0.696 -3.191 -1.646
O 0.113 0.633 -0.451
H -0.685 1.992 -2.438
H -3.029 0.261 2.243

Structure: CC(C)[C@]1(Br)[C@@H](OCC(C)(C)C)C[C@H](F)[C@H]1C